Conformers of OC[C@@H](OC(F)(F)F)c1ccccc1, computed (gas phase, atoms numbered as in the SMILES, hydrogens last, from a machine-learned potential, ±0.1 kcal/mol):

{"conformer": "1", "shape": "H15-O1-C2-C3 -60°; O1-C2-C3-O4 63°; C2-C3-O4-C5 -149°; C3-O4-C5-F6 64°; C2-C3-C9-C10 101°", "delta_e_kcal_per_mol": 0.00}
{"conformer": "2", "shape": "H15-O1-C2-C3 63°; O1-C2-C3-O4 -179°; C2-C3-O4-C5 -142°; C3-O4-C5-F6 -55°; C2-C3-C9-C10 103°", "delta_e_kcal_per_mol": 1.02}
{"conformer": "3", "shape": "H15-O1-C2-C3 64°; O1-C2-C3-O4 -58°; C2-C3-O4-C5 -145°; C3-O4-C5-F6 -178°; C2-C3-C9-C10 97°", "delta_e_kcal_per_mol": 1.73}
{"conformer": "4", "shape": "H15-O1-C2-C3 -162°; O1-C2-C3-O4 70°; C2-C3-O4-C5 -145°; C3-O4-C5-F6 64°; C2-C3-C9-C10 100°", "delta_e_kcal_per_mol": 2.41}
{"conformer": "5", "shape": "H15-O1-C2-C3 169°; O1-C2-C3-O4 174°; C2-C3-O4-C5 -140°; C3-O4-C5-F6 -55°; C2-C3-C9-C10 93°", "delta_e_kcal_per_mol": 2.78}